**Vibrations (computed, isolated molecules, harmonic)**

O/N=C(\C=N\O)c1cccc(C(F)(F)F)c1, C9H7F3N2O2

Frequencies (harmonic, cm-1): 9, 32, 72, 95, 110, 141, 166, 203, 230, 275, 294, 332, 356, 361, 406, 421, 449, 457, 464, 519, 584, 599, 637, 661, 684, 691, 711, 770, 820, 864, 927, 946, 963, 980, 1004, 1018, 1020, 1097, 1113, 1138, 1177, 1190, 1211, 1280, 1301, 1332, 1350, 1361, 1416, 1447, 1475, 1530, 1630, 1647, 1660, 1668, 3183, 3196, 3212, 3219, 3227, 3829, 3842
Zero-point energy: 98.6 kcal/mol
Entropy at 298.15 K (vibrations below 60 cm^-1 counted as 60): 501.9 J/(mol K)
Rotational constants (GHz): 0.802, 0.313, 0.249

O/N=C\C(=N/O)c1cccc(C(F)(F)F)c1, C9H7F3N2O2

Frequencies (harmonic, cm-1): 5, 28, 60, 87, 100, 138, 188, 216, 235, 289, 298, 332, 364, 374, 392, 420, 455, 465, 493, 535, 588, 609, 649, 665, 691, 710, 728, 790, 822, 856, 897, 929, 947, 950, 994, 1007, 1017, 1095, 1107, 1128, 1178, 1190, 1211, 1291, 1324, 1335, 1352, 1361, 1384, 1409, 1474, 1530, 1632, 1658, 1664, 1693, 3196, 3202, 3205, 3214, 3220, 3835, 3838
Zero-point energy: 98.7 kcal/mol
Entropy at 298.15 K (vibrations below 60 cm^-1 counted as 60): 500.9 J/(mol K)
Rotational constants (GHz): 0.933, 0.318, 0.268

CN(C)[C@@H]1CCCC[C@@H]1OC(F)(F)F, C9H16F3NO

Frequencies (harmonic, cm-1): 38, 50, 74, 108, 138, 178, 199, 224, 246, 270, 280, 323, 330, 367, 439, 443, 452, 474, 522, 571, 599, 635, 653, 713, 793, 831, 856, 885, 904, 926, 940, 1004, 1023, 1049, 1068, 1082, 1097, 1102, 1121, 1132, 1174, 1183, 1188, 1221, 1235, 1259, 1281, 1293, 1314, 1319, 1333, 1354, 1376, 1377, 1389, 1392, 1425, 1435, 1445, 1475, 1488, 1491, 1495, 1497, 1506, 1510, 1513, 1525, 2945, 2961, 3017, 3019, 3038, 3043, 3044, 3073, 3078, 3086, 3090, 3093, 3097, 3105, 3120, 3167
Zero-point energy: 159.6 kcal/mol
Entropy at 298.15 K (vibrations below 60 cm^-1 counted as 60): 484.8 J/(mol K)
Rotational constants (GHz): 0.863, 0.575, 0.415

CN(C)[C@@H]1CCCC[C@H]1OC(F)(F)F, C9H16F3NO

Frequencies (harmonic, cm-1): 41, 57, 74, 98, 126, 170, 200, 240, 256, 265, 279, 314, 335, 370, 433, 436, 462, 480, 494, 520, 564, 631, 652, 682, 799, 840, 868, 882, 899, 928, 977, 985, 1062, 1068, 1075, 1088, 1100, 1116, 1123, 1145, 1158, 1168, 1188, 1224, 1245, 1262, 1287, 1301, 1320, 1323, 1334, 1361, 1368, 1378, 1378, 1390, 1413, 1436, 1448, 1476, 1489, 1492, 1495, 1500, 1503, 1510, 1515, 1525, 2944, 2957, 3022, 3022, 3028, 3032, 3040, 3066, 3071, 3080, 3081, 3084, 3088, 3104, 3120, 3128
Zero-point energy: 159.4 kcal/mol
Entropy at 298.15 K (vibrations below 60 cm^-1 counted as 60): 487.3 J/(mol K)
Rotational constants (GHz): 0.886, 0.544, 0.392

C/N=C(/CSC)CC(=O)O, C6H11NO2S

Frequencies (harmonic, cm-1): 37, 55, 61, 101, 127, 135, 165, 200, 247, 275, 330, 383, 424, 512, 532, 589, 652, 681, 722, 777, 861, 881, 909, 952, 988, 1004, 1058, 1094, 1132, 1155, 1191, 1225, 1246, 1285, 1328, 1363, 1408, 1428, 1454, 1465, 1475, 1490, 1500, 1524, 1716, 1809, 3019, 3048, 3055, 3061, 3096, 3126, 3128, 3139, 3143, 3151, 3767
Zero-point energy: 106.8 kcal/mol
Entropy at 298.15 K (vibrations below 60 cm^-1 counted as 60): 457.3 J/(mol K)
Rotational constants (GHz): 1.235, 1.025, 0.742